# Computed reaction thermochemistry (isolated molecules, 298.15 K, ±0.7 kcal/mol)

reaction: type | ΔH (kcal/mol) | ΔG (kcal/mol) | log10 K
- BrCC=CC1CO1 + [H][H] ⇌ BrCCCC1CO1: hydrogenation of the C=C bond | -29.3 | -20.4 | 15.0
- BrCC=CC1CO1 + C ⇌ C=CCBr + CC1CO1: exchange of groups with methane | 4.5 | 2.8 | -2.0
- BrCC=CC1CO1 + O ⇌ OCC(O)C=CCBr: opening of the epoxide with water | -22.1 | -11.5 | 8.4
- BrCC=CC1CO1 + Br ⇌ BrCCC(Br)C1CO1: addition of hydrogen bromide to the C=C bond | -17.1 | -5.7 | 4.2
- BrCC=CC1CO1 + C=CC=C ⇌ BrCC1CC=CCC1C1CO1: Diels-Alder reaction with 1,3-butadiene | -40.4 | -24.9 | 18.2
- BrCC=CC1CO1 + Cl ⇌ ClC(CBr)CC1CO1: addition of hydrogen chloride to the C=C bond | -15.4 | -4.3 | 3.2
- BrCC=CC1CO1 + ClCl ⇌ ClC1OC1C=CCBr + Cl: chlorination of a saturated carbon | -30.7 | -30.1 | 22.0
- BrCC=CC1CO1 + BrBr ⇌ BrCC(Br)C(Br)C1CO1: addition of bromine to the C=C bond | -28.3 | -16.2 | 11.9
- [N-]=[N+]=NC(=O)CCCCC(N)=O + C ⇌ CCC(N)=O + CCCC(=O)N=[N+]=[N-]: exchange of groups with methane | 4.3 | 0.1 | -0.1
- [N-]=[N+]=NC(=O)CCCCC(N)=O + ClCl ⇌ [N-]=[N+]=NC(=O)CC(Cl)CCC(N)=O + Cl: chlorination of a saturated carbon | -30.3 | -29.9 | 21.9
- [N-]=[N+]=NC(=O)CCCCC(N)=O + [H][H] ⇌ NC(=O)CCCCC(N)=O + N#N: reduction of the azide with hydrogen | -84.1 | -86.4 | 63.3
- [N-]=[N+]=NC(=O)CCCCC(N)=O + O ⇌ N + [N-]=[N+]=NC(=O)CCCCC(=O)O: hydrolysis of the C(=O)-N bond | 1.4 | 0.8 | -0.6
- [N-]=[N+]=NC(=O)CCCCC(N)=O ⇌ NC(=O)CCCCN=C=O + N#N: rearrangement of the acyl azide to the isocyanate | -53.2 | -64.1 | 47.0
- [N-]=[N+]=NC(=O)CCCCC(N)=O + C#C ⇌ NC(=O)CCCCC(=O)n1ccnn1: addition of acetylene to the azide | -59.7 | -46.9 | 34.4
- [N-]=[N+]=NC(=O)CCCCC(N)=O + ClCl ⇌ [N-]=[N+]=NC(=O)CCCC(Cl)C(N)=O + Cl: chlorination of a saturated carbon | -27.7 | -27.5 | 20.2
- [N-]=[N+]=NC(=O)CCCCC(N)=O + C ⇌ CCC(=O)N=[N+]=[N-] + CCCC(N)=O: exchange of groups with methane | 4.0 | -0.4 | 0.3
- N#Cc1ccc(CC(=N)O)cc1 + ClCl ⇌ N#Cc1ccc(CC(=N)O)cc1Cl + Cl: chlorination of the aromatic ring | -27.0 | -26.4 | 19.3
- N#Cc1ccc(CC(=N)O)cc1 + O[N+](=O)[O-] ⇌ N#Cc1ccc(CC(=N)O)cc1[N+](=O)[O-] + O: nitration of the aromatic ring with nitric acid | -22.8 | -21.2 | 15.5
- N#Cc1ccc(CC(=N)O)cc1 + ClCl ⇌ N#Cc1ccc(CC(=N)O)c(Cl)c1 + Cl: chlorination of the aromatic ring | -28.2 | -27.4 | 20.1
- N#Cc1ccc(CC(=N)O)cc1 + C ⇌ CCc1ccc(C#N)cc1 + N=CO: exchange of groups with methane | 7.7 | 5.6 | -4.1
- N#Cc1ccc(CC(=N)O)cc1 + O ⇌ N=C(O)Cc1ccc(C(N)=O)cc1: addition of water to the C≡N bond | -17.7 | -6.3 | 4.6
- N#Cc1ccc(CC(=N)O)cc1 + [H][H] ⇌ N#Cc1ccc(CC(N)O)cc1: hydrogenation of the C=N bond | -13.5 | -4.6 | 3.4
- N#Cc1ccc(CC(=N)O)cc1 + O[N+](=O)[O-] ⇌ N#Cc1ccc(CC(=N)O)c([N+](=O)[O-])c1 + O: nitration of the aromatic ring with nitric acid | -24.3 | -22.5 | 16.5
- N#Cc1ccc(CC(=N)O)cc1 + C ⇌ CC(=N)O + Cc1ccc(C#N)cc1: exchange of groups with methane | 1.6 | -1.3 | 0.9
- CC(C)c1ccc(C2CC2)s1 + ClCl ⇌ CC(C)c1sc(C2CC2)cc1Cl + Cl: chlorination of the aromatic ring | -28.9 | -28.4 | 20.8
- CC(C)c1ccc(C2CC2)s1 + ClCl ⇌ CC(C)c1ccc(C2(Cl)CC2)s1 + Cl: chlorination of a saturated carbon | -28.6 | -27.9 | 20.4
- CC(C)c1ccc(C2CC2)s1 + [H][H] ⇌ CCCc1ccc(C(C)C)s1: opening of the three-membered ring with hydrogen | -36.4 | -28.6 | 21.0
- CC(C)c1ccc(C2CC2)s1 + O[N+](=O)[O-] ⇌ CC(C)c1cc([N+](=O)[O-])c(C2CC2)s1 + O: nitration of the aromatic ring with nitric acid | -30.0 | -28.4 | 20.8
- CC(C)c1ccc(C2CC2)s1 + C ⇌ CC + CCc1ccc(C2CC2)s1: exchange of groups with methane | 4.3 | 3.1 | -2.2
- CC(C)c1ccc(C2CC2)s1 + ClCl ⇌ CC(C)(Cl)c1ccc(C2CC2)s1 + Cl: chlorination of a saturated carbon | -31.2 | -30.1 | 22.0
- CC(C)c1ccc(C2CC2)s1 + ClCl ⇌ CC(C)c1cc(Cl)c(C2CC2)s1 + Cl: chlorination of the aromatic ring | -28.8 | -28.3 | 20.7
- CC(C)c1ccc(C2CC2)s1 + [H][H] ⇌ CC(C)c1ccc(C(C)C)s1: opening of the three-membered ring with hydrogen | -37.6 | -29.2 | 21.4
- Nc1ncnc(Cl)c1N + ClCl ⇌ Nc1nc(Cl)nc(Cl)c1N + Cl: chlorination of the aromatic ring | -29.3 | -28.8 | 21.1
- Nc1ncnc(Cl)c1N + O[N+](=O)[O-] ⇌ Nc1nc([N+](=O)[O-])nc(Cl)c1N + O: nitration of the aromatic ring with nitric acid | -25.1 | -23.8 | 17.4
- COC1CCOC1=O + ClCl ⇌ COC1(Cl)CCOC1=O + Cl: chlorination of a saturated carbon | -31.7 | -31.0 | 22.7
- COC1CCOC1=O + ClCl ⇌ COC1CC(Cl)OC1=O + Cl: chlorination of a saturated carbon | -30.8 | -30.2 | 22.2